## Reaction enthalpies from bond strengths, calculated (isolated molecules, 298.15 K, bond dissociation enthalpies in kJ/mol, ±2 kJ/mol)

CCc1nc(CN)co1 + ClCl (chlorine) → NCl + CCc1nc(CCl)co1
Broken: N-C in CCc1nc(CN)co1 312, Cl-Cl in ClCl (chlorine) 242
Formed: N-Cl in NCl 256, C-Cl in CCc1nc(CCl)co1 299
ΔH = 554 - 555 = -1 kJ/mol

CCc1nc(CO)co1 + [H][H] (hydrogen) → CO (methanol) + CCc1ncco1
Broken: C-C in CCc1nc(CO)co1 448, H-H in [H][H] (hydrogen) 435
Formed: C-H in CO (methanol) 402, C-H in CCc1ncco1 496
ΔH = 883 - 898 = -15 kJ/mol

CCc1nc(Cc2ccccc2)co1 + ClCl (chlorine) → CCc1nc(CCl)co1 + Clc1ccccc1 (chlorobenzene)
Broken: C-C in CCc1nc(Cc2ccccc2)co1 384, Cl-Cl in ClCl (chlorine) 242
Formed: C-Cl in CCc1nc(CCl)co1 299, C-Cl in Clc1ccccc1 (chlorobenzene) 405
ΔH = 626 - 704 = -78 kJ/mol